## Conformers, calculated (isolated molecules, atoms numbered as in the SMILES, hydrogens last, ±0.1 kcal/mol)

### CN(C)/C(=C\CF)C1CC1

conformer: shape | ΔE (kcal/mol)
- 1: C1-N2-C4-C5 -156°; C4-C5-C6-F7 137°; N2-C4-C8-C9 -162° | 0.00
- 2: C1-N2-C4-C5 71°; C4-C5-C6-F7 -99°; N2-C4-C8-C9 79° | 0.32
- 3: C1-N2-C4-C5 74°; C4-C5-C6-F7 141°; N2-C4-C8-C9 78° | 0.90
- 4: C1-N2-C4-C5 -137°; C4-C5-C6-F7 59°; N2-C4-C8-C9 56° | 1.07
- 5: C1-N2-C4-C5 -3°; C4-C5-C6-F7 -133°; N2-C4-C8-C9 -57° | 2.20

### C[Si](C)(C)[C@H]1CSc2c1cnnc2C(F)(F)F

- 1: C1-Si2-C5-C6 -60°; N12-C13-C14-F15 -140° | 0.00
- 2: C1-Si2-C5-C6 163°; N12-C13-C14-F15 -104° | 1.22

### CC(=O)C[C@H](O)C(=O)CC1CC1

- 1: C1-C2-C4-C5 160°; C2-C4-C5-O6 66°; C4-C5-O6-H19 -56°; C4-C5-C7-O8 -28°; C5-C7-C9-C10 162°; hydrogen bond O6-H···O3 2.03 Å | 0.00
- 2: C1-C2-C4-C5 158°; C2-C4-C5-O6 66°; C4-C5-O6-H19 -55°; C4-C5-C7-O8 -27°; C5-C7-C9-C10 -180°; hydrogen bond O6-H···O3 2.03 Å | 0.08
- 3: C1-C2-C4-C5 -110°; C2-C4-C5-O6 65°; C4-C5-O6-H19 -131°; C4-C5-C7-O8 126°; C5-C7-C9-C10 177°; hydrogen bond O6-H···O8 1.94 Å | 0.26
- 4: C1-C2-C4-C5 -171°; C2-C4-C5-O6 -62°; C4-C5-O6-H19 63°; C4-C5-C7-O8 -37°; C5-C7-C9-C10 -179°; hydrogen bond O6-H···O3 2.07 Å | 0.61
- 5: C1-C2-C4-C5 -168°; C2-C4-C5-O6 -62°; C4-C5-O6-H19 61°; C4-C5-C7-O8 -63°; C5-C7-C9-C10 -70°; hydrogen bond O6-H···O3 2.05 Å | 0.65

### N#C[C@H](Cc1ccc(C(F)(F)F)cc1)C1CC1

- 1: C2-C3-C4-C5 -67°; C3-C4-C5-C6 -96°; C7-C8-C9-F10 -33°; C2-C3-C15-C16 -155° | 0.00
- 2: C2-C3-C4-C5 174°; C3-C4-C5-C6 -79°; C7-C8-C9-F10 156°; C2-C3-C15-C16 -30° | 0.01
- 3: C2-C3-C4-C5 -65°; C3-C4-C5-C6 84°; C7-C8-C9-F10 110°; C2-C3-C15-C16 -36° | 0.02
- 4: C2-C3-C4-C5 61°; C3-C4-C5-C6 -91°; C7-C8-C9-F10 114°; C2-C3-C15-C16 -33° | 0.09
- 5: C2-C3-C4-C5 64°; C3-C4-C5-C6 -89°; C7-C8-C9-F10 -29°; C2-C3-C15-C16 -152° | 0.19

### CO[C@H](F)[C@H](C#N)c1cc(C)sc1N

- 1: C1-O2-C3-F4 -64°; O2-C3-C5-C6 -172°; C3-C5-C8-C9 92°; S12-C13-N14-H24 -119°; hydrogen bond N14-H···O2 2.27 Å | 0.00
- 2: C1-O2-C3-F4 -72°; O2-C3-C5-C6 -58°; C3-C5-C8-C9 -104°; S12-C13-N14-H24 -3° | 0.15
- 3: C1-O2-C3-F4 -69°; O2-C3-C5-C6 55°; C3-C5-C8-C9 -102°; S12-C13-N14-H24 19°; hydrogen bond N14-H···O2 2.18 Å | 1.13
- 4: C1-O2-C3-F4 -68°; O2-C3-C5-C6 56°; C3-C5-C8-C9 76°; S12-C13-N14-H24 63° | 1.47
- 5: C1-O2-C3-F4 -68°; O2-C3-C5-C6 -176°; C3-C5-C8-C9 11°; S12-C13-N14-H24 115° | 2.76

### CO[C@H](F)[C@@H](C#N)c1cc(C)sc1N

- 1: C1-O2-C3-F4 -71°; O2-C3-C5-C6 173°; C3-C5-C8-C9 -94°; S12-C13-N14-H24 126°; hydrogen bond N14-H···O2 2.20 Å | 0.00
- 2: C1-O2-C3-F4 -72°; O2-C3-C5-C6 -70°; C3-C5-C8-C9 -92°; S12-C13-N14-H24 114° | 0.71
- 3: C1-O2-C3-F4 -73°; O2-C3-C5-C6 170°; C3-C5-C8-C9 103°; S12-C13-N14-H24 133° | 0.78